Bond lengths and angles, calculated (gas phase, atoms numbered as in the SMILES, hydrogens last)

CO[C@H]1CCNC[C@H]2CCN[C@@H](C(F)(F)F)C[C@H]2N1

bond	length (Å)
C1-O2	1.411
O2-C3	1.417
C3-C4	1.525
C4-C5	1.527
C5-N6	1.457
N6-C7	1.460
C7-C8	1.526
C8-C9	1.528
C9-C10	1.549
C10-N11	1.460
N11-C12	1.454
C12-C13	1.522
C13-F14	1.339
C13-F15	1.338
C13-F16	1.344
C12-C17	1.524
C17-C18	1.531
C18-N19	1.458
N19-C3	1.445
C18-C8	1.545
C1-H20	1.090
C1-H21	1.086
C1-H22	1.096
C3-H23	1.097
C4-H24	1.092
C4-H25	1.089
C5-H26	1.099
C5-H27	1.091
N6-H28	1.008
C7-H29	1.095
C7-H30	1.092
C8-H31	1.091
C9-H32	1.095
C9-H33	1.092
C10-H34	1.094
C10-H35	1.089
N11-H36	1.008
C12-H37	1.095
C17-H38	1.092
C17-H39	1.089
C18-H40	1.090
N19-H41	1.010

angle	value (degrees)
C1-O2-C3	112.8
O2-C3-C4	105.2
O2-C3-N19	110.3
C4-C3-N19	115.1
C3-C4-C5	113.5
C4-C5-N6	112.3
C5-N6-C7	115.4
N6-C7-C8	111.4
C7-C8-C9	109.9
C7-C8-C18	111.3
C9-C8-C18	113.2
C8-C9-C10	114.6
C9-C10-N11	112.1
C10-N11-C12	116.7

CO[C@H]1CCNC[C@@H]2CCN[C@H](C(F)(F)F)C[C@@H]2N1

bond	length (Å)
C1-O2	1.408
O2-C3	1.429
C3-C4	1.520
C4-C5	1.525
C5-N6	1.464
N6-C7	1.464
C7-C8	1.526
C8-C9	1.527
C9-C10	1.550
C10-N11	1.460
N11-C12	1.452
C12-C13	1.523
C13-F14	1.340
C13-F15	1.343
C13-F16	1.338
C12-C17	1.523
C17-C18	1.528
C18-N19	1.463
N19-C3	1.432
C18-C8	1.538
C1-H20	1.095
C1-H21	1.086
C1-H22	1.095
C3-H23	1.097
C4-H24	1.090
C4-H25	1.091
C5-H26	1.098
C5-H27	1.090
N6-H28	1.007
C7-H29	1.092
C7-H30	1.095
C8-H31	1.090
C9-H32	1.092
C9-H33	1.094
C10-H34	1.089
C10-H35	1.094
N11-H36	1.008
C12-H37	1.095
C17-H38	1.090
C17-H39	1.094
C18-H40	1.090
N19-H41	1.009

angle	value (degrees)
C1-O2-C3	113.0
O2-C3-C4	105.2
O2-C3-N19	115.0
C4-C3-N19	112.8
C3-C4-C5	115.2
C4-C5-N6	114.2
C5-N6-C7	117.2
N6-C7-C8	113.4
C7-C8-C9	109.7
C7-C8-C18	111.3
C9-C8-C18	112.5
C8-C9-C10	114.3
C9-C10-N11	112.4
C10-N11-C12	117.2